Computed conformers (gas phase, atoms numbered as in the SMILES, hydrogens last, ±0.4 kJ/mol):

O=C(Oc1ccccc1)c1ccc2ccc3ncnnc3c2c1:

{"conformer": "1", "shape": "O1-C2-O3-C4 0°; C2-O3-C4-C5 -117°; O1-C2-C10-C11 1°", "energy_above_the_lowest_kj_per_mol": 0.00}
{"conformer": "2", "shape": "O1-C2-O3-C4 1°; C2-O3-C4-C5 88°; O1-C2-C10-C11 1°", "energy_above_the_lowest_kj_per_mol": 0.46}
{"conformer": "3", "shape": "O1-C2-O3-C4 0°; C2-O3-C4-C5 -126°; O1-C2-C10-C11 179°", "energy_above_the_lowest_kj_per_mol": 2.38}
{"conformer": "4", "shape": "O1-C2-O3-C4 0°; C2-O3-C4-C5 89°; O1-C2-C10-C11 -180°", "energy_above_the_lowest_kj_per_mol": 2.74}

O=C(Oc1ccccc1)c1ccc2csnc2c1:

{"conformer": "1", "shape": "O1-C2-O3-C4 -1°; C2-O3-C4-C5 -71°; O1-C2-C10-C11 -2°", "energy_above_the_lowest_kj_per_mol": 0.00}
{"conformer": "2", "shape": "O1-C2-O3-C4 -1°; C2-O3-C4-C5 -70°; O1-C2-C10-C11 177°", "energy_above_the_lowest_kj_per_mol": 2.16}
{"conformer": "3", "shape": "O1-C2-O3-C4 -142°; C2-O3-C4-C5 42°; O1-C2-C10-C11 26°", "energy_above_the_lowest_kj_per_mol": 25.69}

O=C(Oc1ccccc1)c1cccc(NO)c1:

{"conformer": "1", "shape": "O1-C2-O3-C4 2°; C2-O3-C4-C5 71°; O1-C2-C10-C11 -178°; C13-C14-N15-O16 -28°; C14-N15-O16-H27 123°", "energy_above_the_lowest_kj_per_mol": 0.00}
{"conformer": "2", "shape": "O1-C2-O3-C4 1°; C2-O3-C4-C5 63°; O1-C2-C10-C11 2°; C13-C14-N15-O16 28°; C14-N15-O16-H27 -123°", "energy_above_the_lowest_kj_per_mol": 0.68}
{"conformer": "3", "shape": "O1-C2-O3-C4 -1°; C2-O3-C4-C5 -67°; O1-C2-C10-C11 -2°; C13-C14-N15-O16 -159°; C14-N15-O16-H27 -121°", "energy_above_the_lowest_kj_per_mol": 1.03}
{"conformer": "4", "shape": "O1-C2-O3-C4 2°; C2-O3-C4-C5 64°; O1-C2-C10-C11 178°; C13-C14-N15-O16 158°; C14-N15-O16-H27 120°", "energy_above_the_lowest_kj_per_mol": 1.03}
{"conformer": "5", "shape": "O1-C2-O3-C4 1°; C2-O3-C4-C5 -98°; O1-C2-C10-C11 -177°; C13-C14-N15-O16 -157°; C14-N15-O16-H27 -120°", "energy_above_the_lowest_kj_per_mol": 1.45}

O=C(Oc1ccccc1)c1cccc2ccccc12:

{"conformer": "1", "shape": "O1-C2-O3-C4 -3°; C2-O3-C4-C5 116°; O1-C2-C10-C11 156°", "energy_above_the_lowest_kj_per_mol": 0.00}
{"conformer": "2", "shape": "O1-C2-O3-C4 1°; C2-O3-C4-C5 -77°; O1-C2-C10-C11 -160°", "energy_above_the_lowest_kj_per_mol": 0.58}
{"conformer": "3", "shape": "O1-C2-O3-C4 1°; C2-O3-C4-C5 123°; O1-C2-C10-C11 -159°", "energy_above_the_lowest_kj_per_mol": 0.84}
{"conformer": "4", "shape": "O1-C2-O3-C4 -2°; C2-O3-C4-C5 -69°; O1-C2-C10-C11 -31°", "energy_above_the_lowest_kj_per_mol": 5.39}
{"conformer": "5", "shape": "O1-C2-O3-C4 -152°; C2-O3-C4-C5 -137°; O1-C2-C10-C11 -129°", "energy_above_the_lowest_kj_per_mol": 18.52}

O=C(Oc1ccccc1)c1ccccc1:

{"conformer": "1", "shape": "O1-C2-O3-C4 -1°; C2-O3-C4-C5 -63°; O1-C2-C10-C11 -179°", "energy_above_the_lowest_kj_per_mol": 0.00}
{"conformer": "2", "shape": "O1-C2-O3-C4 -1°; C2-O3-C4-C5 110°; O1-C2-C10-C11 179°", "energy_above_the_lowest_kj_per_mol": 0.12}

O=C(Oc1ccccc1)c1cnncc1/C=N/O:

{"conformer": "1", "shape": "O1-C2-O3-C4 0°; C2-O3-C4-C5 98°; O1-C2-C10-C11 164°; C14-C15-C16-N17 -9°; C16-N17-O18-H27 179°", "energy_above_the_lowest_kj_per_mol": 0.00}
{"conformer": "2", "shape": "O1-C2-O3-C4 0°; C2-O3-C4-C5 -119°; O1-C2-C10-C11 163°; C14-C15-C16-N17 2°; C16-N17-O18-H27 180°", "energy_above_the_lowest_kj_per_mol": 0.24}
{"conformer": "3", "shape": "O1-C2-O3-C4 -1°; C2-O3-C4-C5 111°; O1-C2-C10-C11 -25°; C14-C15-C16-N17 -13°; C16-N17-O18-H27 179°", "energy_above_the_lowest_kj_per_mol": 4.27}
{"conformer": "4", "shape": "O1-C2-O3-C4 -11°; C2-O3-C4-C5 -51°; O1-C2-C10-C11 -55°; C14-C15-C16-N17 157°; C16-N17-O18-H27 -179°", "energy_above_the_lowest_kj_per_mol": 8.67}